# Bonds broken and formed, computed (gas phase, 298.15 K, bond dissociation enthalpies in kcal/mol, machine-learned potential, ±0.6 kcal/mol)

CS(=O)(=O)C1CCN(C(=O)O)C(=O)C1 + CCl → CC(=O)O + CS(=O)(=O)C1CCN(Cl)C(=O)C1
Broken: C-N in CS(=O)(=O)C1CCN(C(=O)O)C(=O)C1 104.3, C-Cl in CCl 83.6
Formed: C-C in CC(=O)O 93.8, N-Cl in CS(=O)(=O)C1CCN(Cl)C(=O)C1 63.3
ΔH = 187.9 - 157.1 = 30.8 kcal/mol